**Computed geometry (gas phase, Å, at the energy minimum)**

25
C7H13F2NO2
H 2.53 1.38 -0.56
C 2.18 0.41 -0.22
F 2.25 0.39 1.15
H -1.28 -2.51 -0.78
H 1.10 -1.99 -0.23
H -0.75 -2.17 1.44
C -0.22 1.20 -0.51
C -0.72 1.26 0.93
C -0.30 -1.20 1.19
H -1.49 0.06 -1.43
H -2.20 -0.28 0.76
C 0.27 -1.28 -0.23
H -1.63 -0.03 2.40
O 0.41 2.40 -0.88
H -0.40 -1.97 -2.04
N -0.80 -1.70 -1.15
H 0.93 0.01 -1.82
H -0.29 3.03 -1.07
H 0.53 -1.05 1.88
C 0.80 0.07 -0.73
H 0.12 1.53 1.58
C -1.31 -0.08 1.36
H -1.46 2.05 0.99
O -1.32 1.02 -1.38
F 3.06 -0.54 -0.65
SMILES: N[C@@H]1CCCC(O)(O)[C@H]1C(F)F

23
C6H11F3N2O
O -0.33 0.80 1.53
H -2.07 0.54 -0.43
F 0.84 2.06 2.93
C -0.02 -1.34 -0.51
N 0.53 -2.60 -0.94
H 1.45 1.46 0.67
C -1.33 0.67 -1.23
C -0.79 -0.69 -1.65
C -0.20 1.56 -0.72
H -1.84 1.16 -2.06
H 1.28 -2.44 -1.60
H -0.72 -1.56 0.31
F 1.23 -0.04 2.89
H -1.58 -1.35 -1.97
H -0.58 2.51 -0.33
C 0.26 0.88 2.72
H 0.49 1.79 -1.54
H 0.91 -3.12 -0.16
N 1.03 -0.41 -0.06
H 1.61 -0.85 0.64
H -0.10 -0.57 -2.49
C 0.59 0.87 0.36
F -0.65 0.69 3.66
SMILES: N[C@@H]1CCC[C@@H](OC(F)(F)F)N1

23
C6H11F3N2O
F 0.55 2.47 2.69
C -1.24 -0.72 0.44
N 1.12 -1.07 0.04
H 1.75 -1.19 -1.91
H 0.29 -1.13 1.91
N 1.56 0.81 -1.52
C -1.36 -0.08 -0.94
C -0.16 1.43 2.27
C 1.09 -0.55 -1.33
H -0.36 -0.23 -2.86
F -1.36 1.90 1.91
H -2.36 -0.23 -1.33
C -0.33 -0.69 -1.88
H -1.21 1.00 -0.86
H -1.45 -1.79 0.37
H -1.95 -0.29 1.15
F -0.37 0.63 3.33
H 2.05 -1.07 0.43
C 0.17 -0.60 0.97
H 1.09 1.44 -0.89
O 0.49 0.84 1.28
H 2.55 0.87 -1.30
H -0.55 -1.76 -1.99
SMILES: N[C@@H]1CCC[C@H](OC(F)(F)F)N1

32
C9H16N4O2S
H -2.36 -3.21 2.41
C -0.23 -1.79 0.31
H -3.12 -0.99 2.06
C 3.86 1.24 -2.16
H -2.18 -0.14 -1.30
C 2.19 1.85 -1.07
C -0.21 0.51 -0.83
C -1.25 -1.79 1.44
C -2.27 0.48 0.75
S 0.49 2.14 -0.65
C -1.73 0.63 -0.67
N 3.19 2.24 -0.30
C 0.49 -0.46 0.13
N -1.66 -3.17 1.69
H 1.50 -0.64 -0.25
O -0.05 2.99 -1.67
H 4.54 0.84 -2.88
H -3.23 0.99 0.80
O 0.45 2.55 0.72
H -0.72 -2.11 -0.62
H -2.04 1.58 -1.10
H 5.18 2.03 -0.68
H -3.06 -1.48 0.38
H -0.75 -1.35 2.32
H 0.51 -2.56 0.54
H 0.03 0.25 -1.86
H 0.61 0.02 1.10
N 4.25 1.85 -1.02
N 2.55 1.22 -2.22
H -0.88 -3.72 2.01
H -1.62 0.99 1.46
C -2.50 -0.97 1.16
SMILES: N[C@@H]1CCC[C@@H](S(=O)(=O)c2nc[nH]n2)CC1

25
C6H14N2O2S
H 0.93 -1.95 -0.33
H 1.42 1.92 -2.11
C -0.27 -0.38 0.55
H -1.79 0.63 -0.57
H -1.47 1.34 1.01
C -1.00 0.89 0.14
H -1.64 -1.25 3.47
H 3.15 0.83 -0.80
H -2.92 -0.64 2.57
O -0.58 -2.67 1.75
N 2.48 0.20 -0.38
H 0.47 -0.17 1.32
H 0.72 2.17 0.24
C 1.39 -0.08 -1.31
H -0.54 2.76 -0.82
C 0.41 -1.04 -0.65
N -1.92 -0.77 2.63
H 2.98 -0.65 -0.15
O -2.48 -1.77 0.42
H 1.75 -0.56 -2.23
H -0.35 -1.34 -1.37
S -1.37 -1.57 1.29
C 0.69 1.22 -1.69
C -0.01 1.86 -0.50
H -0.04 1.01 -2.47
SMILES: N[C@@H]1CCC[C@@H](S(N)(=O)=O)C1

41
C13H17N7O3S
C 1.61 -2.09 1.46
H 2.55 -2.38 1.00
S -0.86 2.58 2.15
C 0.50 -3.12 1.14
H -1.50 -2.81 0.31
H -2.28 -1.53 2.08
H -0.81 -1.36 2.76
N 1.17 -2.12 -5.02
C 0.71 3.72 -1.34
C -0.76 -2.29 0.93
O 2.03 -3.02 -3.26
N 0.66 -1.44 -3.94
H -2.88 3.45 1.83
N -1.38 -1.98 2.21
H 0.73 2.70 -3.23
O -0.53 1.37 2.85
C 1.11 -0.74 0.90
N 1.14 -1.69 -1.57
H 1.83 -0.27 0.24
H -0.41 0.70 -2.39
H -2.90 2.10 2.81
H 1.22 4.60 -1.71
H -2.00 -0.16 -0.60
C -1.21 0.12 0.10
O -0.44 3.84 2.67
H 0.48 4.48 0.66
H 0.35 -3.85 1.94
C -0.33 2.51 0.46
N 1.95 -3.04 -4.69
H 0.90 -0.04 1.71
H -1.65 0.24 1.08
C 1.21 -2.04 -2.93
C -0.58 1.41 -0.37
N -0.04 -1.49 -1.22
C 0.31 3.65 -0.02
H 1.78 -2.02 2.53
C -0.20 1.52 -1.71
H 0.75 -3.66 0.23
C 0.44 2.66 -2.19
C -0.20 -1.04 0.17
N -2.50 2.53 1.99
SMILES: N[C@@H]1CCC[C@@]1(Cc1ccccc1S(N)(=O)=O)/N=N/c1nnno1